A molecule relaxed and distorted: calculated positions (nm); atoms in the order of the SMILES, hydrogens last

**C=C[C@H]1CC[C@H](c2ccco2)C1**

66.0 kJ/mol higher:
26
positions
C -0.3454 0.0289 0.1714
C -0.2525 0.1084 0.1153
C -0.1412 0.0543 0.0329
C -0.1320 0.1185 -0.1091
C 0.0044 0.0754 -0.1607
C 0.0951 0.0638 -0.0389
C 0.1738 -0.0548 -0.0288
C 0.3090 -0.0821 -0.0291
C 0.3299 -0.2240 -0.0217
C 0.1918 -0.2735 -0.0138
O 0.1091 -0.1704 -0.0204
C -0.0061 0.0830 0.0838
H -0.4229 0.0748 0.2325
H -0.3493 -0.0785 0.1544
H -0.2509 0.2126 0.1349
H -0.1518 -0.0547 0.0171
H -0.1382 0.2256 -0.0962
H -0.2159 0.0834 -0.1729
H 0.0460 0.1415 -0.2349
H 0.0002 -0.0233 -0.2043
H 0.1650 0.1513 -0.0355
H 0.3897 -0.0134 -0.0342
H 0.4161 -0.2823 -0.0170
H 0.1523 -0.3732 -0.0093
H 0.0245 0.0211 0.1664
H -0.0013 0.1865 0.1230

Relaxed:
26
positions
C -0.3467 0.0298 0.1699
C -0.2514 0.1056 0.1156
C -0.1406 0.0540 0.0301
C -0.1331 0.1178 -0.1088
C 0.0040 0.0742 -0.1603
C 0.0955 0.0687 -0.0347
C 0.1757 -0.0560 -0.0285
C 0.3089 -0.0823 -0.0299
C 0.3228 -0.2248 -0.0210
C 0.1970 -0.2741 -0.0149
O 0.1057 -0.1730 -0.0194
C -0.0009 0.0840 0.0857
H -0.4249 0.0724 0.2311
H -0.3485 -0.0772 0.1541
H -0.2520 0.2127 0.1333
H -0.1514 -0.0542 0.0184
H -0.1374 0.2266 -0.0982
H -0.2149 0.0874 -0.1739
H 0.0442 0.1402 -0.2368
H -0.0035 -0.0255 -0.2035
H 0.1668 0.1510 -0.0361
H 0.3874 -0.0090 -0.0363
H 0.4138 -0.2821 -0.0195
H 0.1567 -0.3733 -0.0072
H 0.0259 0.0195 0.1691
H 0.0012 0.1872 0.1214